**Enthalpies of homolysis of O=[N+]([O-])c1ccc(C2CCC2)cc1, computed (isolated molecules, 298.15 K, machine-learned potential, ±0.02 eV)**

| bond | radicals formed | enthalpy of homolysis (eV) |
| --- | --- | --- |
| C-C | O=[N+]([O-])c1cc[c]cc1 + [CH]1CCC1 | 4.555 |
| C-H | O=[N+]([O-])c1[c]cc(C2CCC2)cc1 + [H] | 4.995 |
| C-H | O=[N+]([O-])c1c[c]c(C2CCC2)cc1 + [H] | 4.889 |
| C-H | O=[N+]([O-])c1ccc([C]2CCC2)cc1 + [H] | 3.681 |
| C-H | O=[N+]([O-])c1ccc(C2[CH]CC2)cc1 + [H] | 4.348 |
| C-H | O=[N+]([O-])c1ccc(C2C[CH]C2)cc1 + [H] | 4.346 |
| C-N | O=[N+][O-] + [c]1ccc(C2CCC2)cc1 | 3.230 |